## Enthalpies of homolysis, calculated (gas phase, 298.15 K, machine-learned potential, ±2 kJ/mol)

### C=CC1CN(C)CCO1

bond: radicals formed | enthalpy of homolysis (kJ/mol)
C-H: [CH]=CC1CN(C)CCO1 + [H] | 466.7
C-H: C=[C]C1CN(C)CCO1 + [H] | 458.5
C-C: [CH]=C + CN1C[CH]OCC1 | 414.4
C-H: C=CC1CN(C)C[CH]O1 + [H] | 407.0
C-H: C=CC1CN(C)[CH]CO1 + [H] | 390.8
C-H: C=CC1[CH]N(C)CCO1 + [H] | 390.8
C-H: [CH2]N1CCOC(C=C)C1 + [H] | 390.1
C-H: C=C[C]1CN(C)CCO1 + [H] | 346.1
C-N: C=CC1C[N]CCO1 + [CH3] | 336.0

### C=CC1CN(N)CCO1

C-H: [CH]=CC1CN(N)CCO1 + [H] | 466.7
C-H: C=[C]C1CN(N)CCO1 + [H] | 458.8
C-C: [CH]=C + NN1C[CH]OCC1 | 413.4
C-H: C=CC1CN(N)C[CH]O1 + [H] | 406.3
C-H: C=CC1[CH]N(N)CCO1 + [H] | 395.1
C-H: C=CC1CN(N)[CH]CO1 + [H] | 394.5
C-H: C=C[C]1CN(N)CCO1 + [H] | 346.6
N-H: C=CC1CN([NH])CCO1 + [H] | 343.5
N-N: C=CC1C[N]CCO1 + [NH2] | 267.0

### C=CC1CN(O)CCO1

C-H: [CH]=CC1CN(O)CCO1 + [H] | 466.7
C-H: C=[C]C1CN(O)CCO1 + [H] | 459.3
C-C: [CH]=C + ON1C[CH]OCC1 | 413.3
C-H: C=CC1CN(O)C[CH]O1 + [H] | 406.7
C-H: C=CC1[CH]N(O)CCO1 + [H] | 405.6
C-H: C=CC1CN(O)[CH]CO1 + [H] | 403.3
C-H: C=C[C]1CN(O)CCO1 + [H] | 345.2
O-H: C=CC1CN([O])CCO1 + [H] | 315.4
N-O: C=CC1C[N]CCO1 + [OH] | 262.5

### C=CC1CN(S)CCO1

C-H: [CH]=CC1CN(S)CCO1 + [H] | 465.9
C-H: C=[C]C1CN(S)CCO1 + [H] | 458.1
C-C: [CH]=C + SN1C[CH]OCC1 | 413.7
C-H: C=CC1CN(S)C[CH]O1 + [H] | 410.1
C-H: C=CC1[CH]N(S)CCO1 + [H] | 401.5
C-H: C=CC1CN(S)[CH]CO1 + [H] | 396.7
C-H: C=C[C]1CN(S)CCO1 + [H] | 345.9
S-H: C=CC1CN([S])CCO1 + [H] | 295.4
N-S: C=CC1C[N]CCO1 + [SH] | 260.5